Calculated enthalpies of homolysis (isolated molecules, 298.15 K, ±0.5 kcal/mol)

**CCC(O)C(=O)OCF**

bond	radicals formed	enthalpy of homolysis (kcal/mol)
C-C	ethyl radical, [CH2]C + O=C([CH]O)OCF	75.3
C-H	CC[C](O)C(=O)OCF + hydrogen atom, [H]	82.3
C-O	CC[CH]C(=O)OCF + hydroxyl radical, [OH]	89.7
C-C	CC[CH]O + O=[C]OCF	91.0
C-C	methyl radical, [CH3] + [CH2]C(O)C(=O)OCF	91.5
C-O	CCC(O)[C]=O + [O]CF	95.7
C-O	CCC(O)C([O])=O + [CH2]F	96.0
C-H	C[CH]C(O)C(=O)OCF + hydrogen atom, [H]	100.2
C-H	[CH2]CC(O)C(=O)OCF + hydrogen atom, [H]	101.7
C-H	CCC(O)C(=O)O[CH]F + hydrogen atom, [H]	102.1
O-H	CCC([O])C(=O)OCF + hydrogen atom, [H]	110.0
C-F	[CH2]OC(=O)C(O)CC + fluorine atom, [F]	115.0

**CCC(O)C(=O)OCN(C)C**

bond	radicals formed	enthalpy of homolysis (kcal/mol)
C-C	ethyl radical, [CH2]C + CN(C)COC(=O)[CH]O	76.3
C-N	CCC(O)C(=O)OC[N]C + methyl radical, [CH3]	82.2
C-H	CC[C](O)C(=O)OCN(C)C + hydrogen atom, [H]	83.5
C-N	[CH2]OC(=O)C(O)CC + C[N]C	84.6
C-O	CCC(O)C([O])=O + [CH2]N(C)C	88.5
C-C	CC[CH]O + CN(C)CO[C]=O	89.5
C-O	CC[CH]C(=O)OCN(C)C + hydroxyl radical, [OH]	91.4
C-C	methyl radical, [CH3] + [CH2]C(O)C(=O)OCN(C)C	91.4
C-H	[CH2]N(C)COC(=O)C(O)CC + hydrogen atom, [H]	96.3
C-H	CCC(O)C(=O)O[CH]N(C)C + hydrogen atom, [H]	96.5
C-H	C[CH]C(O)C(=O)OCN(C)C + hydrogen atom, [H]	100.2
C-O	CCC(O)[C]=O + CN(C)C[O]	101.8
C-H	[CH2]CC(O)C(=O)OCN(C)C + hydrogen atom, [H]	102.3
O-H	CCC([O])C(=O)OCN(C)C + hydrogen atom, [H]	110.6

**CCC(O)C(=O)OCNC(C)=O**

bond	radicals formed	enthalpy of homolysis (kcal/mol)
C-C	ethyl radical, [CH2]C + CC(=O)NCOC(=O)[CH]O	75.5
C-H	CC[C](O)C(=O)OCNC(C)=O + hydrogen atom, [H]	82.3
C-O	CCC(O)C([O])=O + [CH2]NC(C)=O	88.9
C-C	CCC(O)C(=O)OCN[C]=O + methyl radical, [CH3]	89.6
C-C	methyl radical, [CH3] + [CH2]C(O)C(=O)OCNC(C)=O	91.1
C-C	CC[CH]O + CC(=O)NCO[C]=O	91.5
C-O	CC[CH]C(=O)OCNC(C)=O + hydroxyl radical, [OH]	92.8
C-H	[CH2]C(=O)NCOC(=O)C(O)CC + hydrogen atom, [H]	98.4
C-N	CCC(O)C(=O)OC[NH] + acetyl radical, C[C]=O	98.6
C-N	[CH2]OC(=O)C(O)CC + CC([NH])=O	99.2
C-H	CCC(O)C(=O)O[CH]NC(C)=O + hydrogen atom, [H]	99.8
C-H	C[CH]C(O)C(=O)OCNC(C)=O + hydrogen atom, [H]	100.3
C-H	[CH2]CC(O)C(=O)OCNC(C)=O + hydrogen atom, [H]	101.8
C-O	CCC(O)[C]=O + CC(=O)NC[O]	102.2
O-H	CCC([O])C(=O)OCNC(C)=O + hydrogen atom, [H]	110.1
N-H	CCC(O)C(=O)OC[N]C(C)=O + hydrogen atom, [H]	110.9

**CCC(O)C(=O)OCOC**

bond	radicals formed	enthalpy of homolysis (kcal/mol)
C-C	ethyl radical, [CH2]C + COCOC(=O)[CH]O	76.0
C-H	CC[C](O)C(=O)OCOC + hydrogen atom, [H]	83.6
C-O	CCC(O)C(=O)OC[O] + methyl radical, [CH3]	83.7
C-O	[CH2]OC(=O)C(O)CC + methoxy radical, C[O]	89.8
C-C	CC[CH]O + COCO[C]=O	90.3
C-O	CC[CH]C(=O)OCOC + hydroxyl radical, [OH]	90.8
C-C	methyl radical, [CH3] + [CH2]C(O)C(=O)OCOC	91.4
C-O	CCC(O)C([O])=O + [CH2]OC	92.6
C-H	[CH2]OCOC(=O)C(O)CC + hydrogen atom, [H]	97.9
C-O	CCC(O)[C]=O + COC[O]	98.6
C-H	CCC(O)C(=O)O[CH]OC + hydrogen atom, [H]	98.8
C-H	C[CH]C(O)C(=O)OCOC + hydrogen atom, [H]	100.8
C-H	[CH2]CC(O)C(=O)OCOC + hydrogen atom, [H]	101.7
O-H	CCC([O])C(=O)OCOC + hydrogen atom, [H]	110.7

**CCC(O)C(=O)OCOC(C)=O**

bond	radicals formed	enthalpy of homolysis (kcal/mol)
C-C	ethyl radical, [CH2]C + CC(=O)OCOC(=O)[CH]O	76.3
C-H	CC[C](O)C(=O)OCOC(C)=O + hydrogen atom, [H]	83.5
C-O	[CH2]OC(=O)C(O)CC + CC([O])=O	89.8
C-O	CC[CH]C(=O)OCOC(C)=O + hydroxyl radical, [OH]	90.0
C-C	methyl radical, [CH3] + [CH2]C(O)C(=O)OCOC(C)=O	91.1
C-C	CC[CH]O + CC(=O)OCO[C]=O	91.1
C-O	CCC(O)C([O])=O + [CH2]OC(C)=O	92.2
C-C	CCC(O)C(=O)OCO[C]=O + methyl radical, [CH3]	95.0
C-O	CCC(O)C(=O)OC[O] + acetyl radical, C[C]=O	96.7
C-O	CCC(O)[C]=O + CC(=O)OC[O]	97.7
C-H	[CH2]C(=O)OCOC(=O)C(O)CC + hydrogen atom, [H]	99.7
C-H	C[CH]C(O)C(=O)OCOC(C)=O + hydrogen atom, [H]	100.1
C-H	[CH2]CC(O)C(=O)OCOC(C)=O + hydrogen atom, [H]	101.8
C-H	CCC(O)C(=O)O[CH]OC(C)=O + hydrogen atom, [H]	102.0
O-H	CCC([O])C(=O)OCOC(C)=O + hydrogen atom, [H]	110.3

**CCC(O)C(=O)OCS**

bond	radicals formed	enthalpy of homolysis (kcal/mol)
C-S	[CH2]OC(=O)C(O)CC + sulfanyl radical, [SH]	75.1
C-C	ethyl radical, [CH2]C + O=C([CH]O)OCS	75.8
C-H	CC[C](O)C(=O)OCS + hydrogen atom, [H]	82.8
C-O	CCC(O)C([O])=O + [CH2]S	85.7
S-H	CCC(O)C(=O)OC[S] + hydrogen atom, [H]	87.9
C-O	CC[CH]C(=O)OCS + hydroxyl radical, [OH]	90.3
C-C	methyl radical, [CH3] + [CH2]C(O)C(=O)OCS	91.6
C-C	CC[CH]O + O=[C]OCS	92.0
C-H	CCC(O)C(=O)O[CH]S + hydrogen atom, [H]	97.6
C-H	C[CH]C(O)C(=O)OCS + hydrogen atom, [H]	100.4
C-O	CCC(O)[C]=O + [O]CS	100.9
C-H	[CH2]CC(O)C(=O)OCS + hydrogen atom, [H]	101.8
O-H	CCC([O])C(=O)OCS + hydrogen atom, [H]	110.4